## Acidities, computed (isolated molecules, 298.15 K, from a machine-learned potential, ±0.5 kcal/mol)

### CC(C[N+](=O)[O-])OS(=O)(=O)O

| ion formed | atom | deprotonation enthalpy (kcal/mol) |
| --- | --- | --- |
| CC(C[N+](=O)[O-])OS(=O)(=O)[O-] | O | 304.0 |

### CN(C)c1cscc1O

| ion formed | atom | deprotonation enthalpy (kcal/mol) |
| --- | --- | --- |
| CN(C)c1cscc1[O-] | O | 348.9 |